A distorted molecule: calculated positions (Å), relaxed positions (Å), forces (eV/Å, ±0.009) and work on the way back, half of force times distance (eV); atoms in the order of the SMILES, hydrogens last

N#CC[C@@H]1O[C@H]1CC(=O)O

atom x y z x0 y0 z0 Fx Fy Fz work
N1 3.112 -0.887 2.489 3.112 -0.887 2.489 -0.081 -0.014 -0.008 0.000
C2 1.965 -0.984 2.388 1.965 -0.984 2.388 0.092 0.024 0.013 0.000
C3 0.513 -1.068 2.231 0.513 -1.068 2.231 0.000 0.203 0.087 0.000
C4 0.013 0.010 1.299 0.013 0.010 1.299 0.369 3.342 0.960 0.000
O5 -1.289 -0.217 0.770 -1.289 -0.217 0.770 0.187 0.069 0.186 0.000
C6 -0.166 -0.255 -0.123 -0.166 -0.255 -0.123 0.076 0.184 -0.041 0.000
C7 -0.100 0.852 -1.129 -0.100 0.852 -1.129 0.003 -0.043 -0.023 0.000
C8 -0.929 0.540 -2.347 -0.929 0.540 -2.347 -0.017 -0.027 -0.007 0.000
O9 -1.313 -0.554 -2.665 -1.313 -0.554 -2.665 0.010 0.022 0.007 0.000
O10 -1.173 1.646 -3.073 -1.173 1.646 -3.073 -0.007 0.000 -0.011 0.000
H11 0.043 -0.967 3.209 0.043 -0.967 3.209 0.008 -0.006 -0.011 0.000
H12 0.247 -2.045 1.831 0.247 -2.045 1.831 -0.017 0.008 -0.033 0.000
H13 0.240 1.233 1.682 0.202 1.029 1.618 -0.644 -3.767 -1.157 0.433
H14 0.060 -1.248 -0.495 0.060 -1.248 -0.495 0.017 -0.005 -0.003 0.000
H15 0.929 0.996 -1.465 0.929 0.996 -1.465 -0.006 0.001 0.009 0.000
H16 -0.435 1.790 -0.692 -0.435 1.790 -0.692 -0.002 0.008 0.019 0.000
H17 -1.681 1.362 -3.844 -1.681 1.362 -3.844 0.013 0.001 0.016 0.000

Sum of the work: 0.433 eV. Energy above the relaxed shape: 0.530 eV